Conformers, calculated (isolated molecules, atoms numbered as in the SMILES, hydrogens last, from a machine-learned potential, ±0.1 kcal/mol)

C[Si](C)(CC=O)c1[nH]c(Br)nc1C(=O)NC=O

conformer: shape | energy above the lowest (kcal/mol)
1: C1-Si2-C4-C5 56°; Si2-C4-C5-O6 85°; C1-Si2-C7-N8 -112°; N11-C12-C13-O14 177°; C12-C13-N15-C16 179°; hydrogen bond N8-H···O6 1.92 Å | 0.00
2: C1-Si2-C4-C5 -167°; Si2-C4-C5-O6 -83°; C1-Si2-C7-N8 -120°; N11-C12-C13-O14 -177°; C12-C13-N15-C16 180° | 4.17
3: C1-Si2-C4-C5 -179°; Si2-C4-C5-O6 -86°; C1-Si2-C7-N8 -120°; N11-C12-C13-O14 -178°; C12-C13-N15-C16 -179°; hydrogen bond N8-H···O6 1.92 Å; hydrogen bond N15-H···N11 2.23 Å | 4.96

O=[N+]([O-])c1cccnc1CCS(=O)(=O)Nc1ccccc1

1: O1-N2-C4-C5 -22°; N8-C9-C10-C11 -96°; C9-C10-C11-S12 49°; C10-C11-S12-O13 163°; C11-S12-N15-C16 58°; hydrogen bond N15-H···N8 2.16 Å | 0.00
2: O1-N2-C4-C5 147°; N8-C9-C10-C11 -59°; C9-C10-C11-S12 -67°; C10-C11-S12-O13 -176°; C11-S12-N15-C16 -54°; hydrogen bond N15-H···O1 2.09 Å | 0.16
3: O1-N2-C4-C5 -121°; N8-C9-C10-C11 -57°; C9-C10-C11-S12 -84°; C10-C11-S12-O13 -53°; C11-S12-N15-C16 67° | 1.16
4: O1-N2-C4-C5 -20°; N8-C9-C10-C11 -101°; C9-C10-C11-S12 78°; C10-C11-S12-O13 46°; C11-S12-N15-C16 -56° | 1.24

Nc1ccc(CC(=O)NC[C@H]2CO2)cc1

1: H16-N1-C2-C3 27°; C4-C5-C6-C7 69°; C5-C6-C7-O8 -98°; C6-C7-N9-C10 -164°; C7-N9-C10-C11 109° | 0.00
2: H16-N1-C2-C3 -156°; C4-C5-C6-C7 -103°; C5-C6-C7-O8 -104°; C6-C7-N9-C10 -165°; C7-N9-C10-C11 109° | 0.03
3: H16-N1-C2-C3 -27°; C4-C5-C6-C7 -83°; C5-C6-C7-O8 179°; C6-C7-N9-C10 175°; C7-N9-C10-C11 -84° | 0.69
4: H16-N1-C2-C3 156°; C4-C5-C6-C7 89°; C5-C6-C7-O8 175°; C6-C7-N9-C10 -179°; C7-N9-C10-C11 -84° | 1.18
5: H16-N1-C2-C3 -26°; C4-C5-C6-C7 94°; C5-C6-C7-O8 169°; C6-C7-N9-C10 179°; C7-N9-C10-C11 -83° | 1.33

Cc1ccc(/C=C(/F)C2CC2)cc1

1: C4-C5-C6-C7 43°; C6-C7-C9-C10 151° | 0.00
2: C4-C5-C6-C7 -147°; C6-C7-C9-C10 43° | 1.05
3: C4-C5-C6-C7 145°; C6-C7-C9-C10 -109° | 1.06

C#CCOCOC

1: C2-C3-O4-C5 -68°; C3-O4-C5-O6 -66°; O4-C5-O6-C7 -68° | 0.00
2: C2-C3-O4-C5 -178°; C3-O4-C5-O6 -65°; O4-C5-O6-C7 -67° | 0.95
3: C2-C3-O4-C5 64°; C3-O4-C5-O6 65°; O4-C5-O6-C7 -173° | 2.47
4: C2-C3-O4-C5 -69°; C3-O4-C5-O6 180°; O4-C5-O6-C7 -71° | 2.96
5: C2-C3-O4-C5 66°; C3-O4-C5-O6 171°; O4-C5-O6-C7 -67° | 2.98

C[Si](C)(C)[C@H]1CCS[C@H](/N=N/C2C[C@H]3CCCC[C@@H]3C2)C1

1: C1-Si2-C5-C6 -53°; S8-C9-N10-N11 117°; N10-N11-C12-C13 -126° | 0.00
2: C1-Si2-C5-C6 172°; S8-C9-N10-N11 108°; N10-N11-C12-C13 -132° | 0.11
3: C1-Si2-C5-C6 -178°; S8-C9-N10-N11 114°; N10-N11-C12-C13 -132° | 0.36
4: C1-Si2-C5-C6 -54°; S8-C9-N10-N11 -7°; N10-N11-C12-C13 -129° | 0.43
5: C1-Si2-C5-C6 -54°; S8-C9-N10-N11 -52°; N10-N11-C12-C13 -130° | 1.95